## Calculated electron affinities of radicals (gas phase, 298.15 K, machine-learned potential, ±0.03 eV)

radical	anion	electron affinity (eV)
CC(C)(C)[C](CS(C)(=O)=O)C(=O)NCS	CC(C)(C)[C-](CS(C)(=O)=O)C(=O)NCS	2.440
CC(C)(C)C([CH]S(C)(=O)=O)C(=O)NCS	CC(C)(C)C([CH-]S(C)(=O)=O)C(=O)NCS	2.541
[CH2]S(=O)(=O)CC(C(=O)NCS)C(C)(C)C	[CH2-]S(=O)(=O)CC(C(=O)NCS)C(C)(C)C	2.827
CC(C)(C)C(CS(C)(=O)=O)C(=O)[N]CS	CC(C)(C)C(CS(C)(=O)=O)C(=O)[N-]CS	3.577
CC(C)(C)C(CS(C)(=O)=O)C(=O)NC[S]	CC(C)(C)C(CS(C)(=O)=O)C(=O)NC[S-]	2.933